Acidities (calculated, gas phase, 298.15 K, machine-learned potential, ±2 kJ/mol):

CC(C)(C)C1CC(Br)OC1=O

ion formed: atom; deprotonation enthalpy (kJ/mol)
CC(C)(C)[C-]1CC(Br)OC1=O: C; 1484

CC(C)(C)C1CC(C#N)C(=O)O1

CC(C)(C)C1C[C-](C#N)C(=O)O1: C; 1411

CC(C)(C)C1CC(C#N)OC1=O

CC(C)(C)[C-]1CC(C#N)OC1=O: C; 1479
CC(C)(C)C1C[C-](C#N)OC1=O: C; 1512